Proton affinities (computed, isolated molecules, 298.15 K, from a machine-learned potential, ±0.4 kcal/mol)

**O=CCCC(=O)F**

ion formed	atom	proton affinity (kcal/mol)
O=C(F)CCC=[OH+]	O	190.4

**CC(=O)OC=NO**

ion formed	atom	proton affinity (kcal/mol)
CC(=O)OC=[NH+]O	N	203.1
CC(=[OH+])OC=NO	O	194.7
CC(=O)OC=N[OH2+]	O	174.9